## Enthalpies of homolysis of C=CC1CC1C=O (computed, isolated molecules, 298.15 K, from a machine-learned potential, ±0.4 kcal/mol)

bond	radicals formed	enthalpy of homolysis (kcal/mol)
C-H	[CH]=CC1CC1C=O + [H]	111.2
C-C	[CH]=C + O=CC1[CH]C1	110.4
C-H	C=CC1[CH]C1C=O + [H]	109.7
C-H	C=[C]C1CC1C=O + [H]	107.3
C-H	C=CC1C[C]1C=O + [H]	104.1
C-H	C=C[C]1CC1C=O + [H]	95.4
C-C	C=CC1[CH]C1 + [CH]=O	93.8
C-H	C=CC1CC1[C]=O + [H]	89.6